# Reaction enthalpies from bond strengths (calculated, gas phase, 298.15 K, bond dissociation enthalpies in kJ/mol, machine-learned potential, ±2 kJ/mol)

NC(=O)C(O)C(=O)CC1CCC1 + hydrogen peroxide, OO -> carboxymethylcyclobutane, O=C(O)CC1CCC1 + NC(=O)C(O)O; broken C-C in NC(=O)C(O)C(=O)CC1CCC1 304, O-O in hydrogen peroxide, OO 210; formed C-O in carboxymethylcyclobutane, O=C(O)CC1CCC1 457, C-O in NC(=O)C(O)O 366; ΔH 514 - 823 = -309 kJ/mol